Bond dissociation enthalpy by substituent (calculated, isolated molecules, 298.15 K, from a machine-learned potential, ±0.5 kcal/mol)

substituent: molecule | product | bond dissociation enthalpy (kcal/mol)
H: CNc1cccc(C(N)=O)c1 | C[NH] + NC(=O)c1c[c]ccc1 | 101.5
carbamoyl: NC(=O)CNc1cccc(C(N)=O)c1 | [NH]CC(N)=O + NC(=O)c1c[c]ccc1 | 100.9
methyl: CCNc1cccc(C(N)=O)c1 | CC[NH] + NC(=O)c1c[c]ccc1 | 101.4
isopropyl: CC(C)CNc1cccc(C(N)=O)c1 | CC(C)C[NH] + NC(=O)c1c[c]ccc1 | 101.5
carboxy: NC(=O)c1cccc(NCC(=O)O)c1 | NC(=O)c1c[c]ccc1 + [NH]CC(=O)O | 101.8
aminomethyl: NCCNc1cccc(C(N)=O)c1 | [NH]CCN + NC(=O)c1c[c]ccc1 | 102.4
trifluoromethyl: NC(=O)c1cccc(NCC(F)(F)F)c1 | NC(=O)c1c[c]ccc1 + [NH]CC(F)(F)F | 101.5
benzyl: NC(=O)c1cccc(NCCc2ccccc2)c1 | NC(=O)c1c[c]ccc1 + [NH]CCc1ccccc1 | 102.9

ethynyl: C#CCCCCN=[N+]=[N-] | C#C[CH2] + [CH2]CCN=[N+]=[N-] | 79.2
acetoxy: CC(=O)OCCCCN=[N+]=[N-] | [CH2]OC(C)=O + [CH2]CCN=[N+]=[N-] | 90.2
methylthio: CSCCCCN=[N+]=[N-] | [CH2]SC + [CH2]CCN=[N+]=[N-] | 82.3
hydroxymethyl: [N-]=[N+]=NCCCCCO | [CH2]CCN=[N+]=[N-] + [CH2]CO | 89.8
acetyl: CC(=O)CCCCN=[N+]=[N-] | [CH2]C(C)=O + [CH2]CCN=[N+]=[N-] | 84.7
cyclopropyl: [N-]=[N+]=NCCCCC1CC1 | [CH2]CCN=[N+]=[N-] + [CH2]C1CC1 | 86.7
H: CCCCN=[N+]=[N-] | [CH3] + [CH2]CCN=[N+]=[N-] | 89.9